Tautomers (calculated, isolated molecules, 298.15 K, ±1.5 kJ/mol)

tautomer A: tautomer B, ΔH (A to B) (kJ/mol), ΔG (A to B) (kJ/mol)
CC(=O)N1CC1CN: C=C(O)N1CC1CN, 83, 88